Conformers of CC/C=C/C=C/c1ccc(C#N)cc1, calculated (isolated molecules, atoms numbered as in the SMILES, hydrogens last, ±0.004 eV)

conformer: shape | ΔE (eV)
1: C1-C2-C3-C4 120°; C3-C4-C5-C6 180°; C5-C6-C7-C8 -177° | 0.000
2: C1-C2-C3-C4 0°; C3-C4-C5-C6 -180°; C5-C6-C7-C8 5° | 0.004
3: C1-C2-C3-C4 -119°; C3-C4-C5-C6 32°; C5-C6-C7-C8 -168° | 0.139